Geometry and vibrations, computed (isolated molecules, Å, at the energy minimum)

C=C(CO/C=C/CO)c1ccc(OC)cc1, C13H16O3

Harmonic vibrations (cm^-1): 17, 28, 58, 72, 85, 118, 137, 147, 210, 228, 250, 261, 296, 310, 316, 367, 378, 420, 432, 484, 492, 507, 547, 576, 644, 646, 706, 745, 763, 825, 826, 831, 849, 918, 924, 939, 956, 969, 975, 1005, 1029, 1044, 1054, 1080, 1122, 1135, 1145, 1183, 1194, 1199, 1213, 1241, 1283, 1293, 1304, 1326, 1338, 1343, 1350, 1382, 1412, 1429, 1437, 1450, 1480, 1499, 1507, 1517, 1518, 1556, 1619, 1662, 1688, 1704, 3015, 3022, 3028, 3089, 3091, 3097, 3158, 3159, 3184, 3186, 3188, 3190, 3208, 3221, 3250, 3835
Zero-point energy: 699 kJ/mol
Entropy at 298.15 K (vibrations below 60 cm^-1 counted as 60): 534.7 J/(mol K)
Rotational constants (GHz): 0.958, 0.223, 0.199

32
C=C(CO/C=C/CO)c1ccc(OC)cc1
C 0.900 -1.010 -3.069
C 2.053 -0.239 -4.981
H 0.288 1.708 5.067
C -0.599 -0.582 -0.728
H 2.707 0.431 -4.420
H 1.206 0.326 -5.374
H -1.402 0.221 4.541
H 1.808 1.590 4.181
H -0.394 1.495 -1.203
C 0.570 0.285 -2.678
C 0.118 0.749 3.173
H 2.607 -0.680 -5.803
H -0.020 -1.444 1.750
C -2.289 0.623 0.611
C -1.099 -1.297 1.647
O 0.635 3.086 3.546
C -0.168 0.484 -1.514
C 0.490 -2.091 -2.288
H 0.889 1.141 -3.253
H -0.282 3.217 3.295
H -0.556 -2.733 -0.553
H 0.755 -3.089 -2.604
O 1.619 -1.319 -4.179
C 0.739 1.765 4.072
C -1.384 -0.353 0.503
O -1.645 -0.887 2.887
H -2.823 0.783 1.536
H -2.513 1.268 -0.226
C -0.242 -1.876 -1.134
H -1.550 -2.269 1.449
H 0.541 0.633 2.184
C -0.960 0.065 3.565

COC(=O)[C@]1(NC(=O)c2c[nH]c(S(C)(=O)=O)n2)C[C@H]1CO, C11H15N3O6S

Harmonic vibrations (cm^-1): 17, 24, 37, 47, 60, 79, 84, 92, 100, 136, 150, 155, 172, 188, 203, 214, 241, 269, 273, 316, 322, 325, 360, 373, 383, 411, 445, 490, 504, 527, 537, 587, 603, 625, 659, 668, 708, 746, 778, 788, 810, 820, 841, 862, 930, 967, 974, 980, 984, 1000, 1013, 1027, 1056, 1062, 1080, 1098, 1107, 1130, 1163, 1184, 1187, 1195, 1226, 1248, 1250, 1311, 1319, 1354, 1358, 1370, 1385, 1389, 1404, 1446, 1455, 1461, 1468, 1480, 1491, 1496, 1505, 1510, 1512, 1536, 1605, 1747, 1799, 3039, 3062, 3067, 3123, 3150, 3162, 3169, 3171, 3179, 3181, 3264, 3296, 3584, 3640, 3845
Zero-point energy: 725 kJ/mol
Entropy at 298.15 K (vibrations below 60 cm^-1 counted as 60): 643.9 J/(mol K)
Rotational constants (GHz): 0.529, 0.137, 0.127

36
COC(=O)[C@]1(NC(=O)c2c[nH]c(S(C)(=O)=O)n2)C[C@H]1CO
C -1.319 0.018 -1.548
H 2.845 1.167 -1.479
C -4.651 0.520 1.356
O 1.268 1.989 2.082
C -3.260 0.678 -1.002
H 4.025 -0.131 -0.947
S -4.665 1.356 -0.192
H -1.937 -0.820 -3.522
H 3.022 2.855 1.373
C 2.898 0.827 0.708
N -3.385 0.101 -2.225
H 0.099 0.512 0.432
N 0.704 0.179 -0.304
C 2.174 -1.637 0.427
H -3.708 0.743 1.848
O 0.734 -0.827 -2.348
H 3.116 -3.540 1.947
O 1.252 -2.392 0.584
H 3.287 -4.009 0.248
O -5.779 0.905 -0.978
H 1.733 2.548 0.210
H -5.488 0.923 1.921
H -4.771 -0.546 1.186
C 2.257 2.137 1.069
C 3.650 -3.338 1.022
C 0.129 -0.263 -1.453
H 1.702 1.711 2.891
O -4.462 2.747 0.047
C 3.160 0.469 -0.718
C 2.030 -0.207 0.017
C -2.143 -0.323 -2.593
O 3.460 -1.976 0.623
H 4.719 -3.454 1.161
H 3.585 0.417 1.436
H -4.254 0.015 -2.724
N -2.029 0.646 -0.555